Calculated electron affinities of radicals (isolated molecules, 298.15 K, ±0.4 kcal/mol)

radical: anion, electron affinity (kcal/mol)
CC([NH])[Si](C)(C)C: CC([NH-])[Si](C)(C)C, 18.8
CC([NH])[SiH3]: CC([NH-])[SiH3], 23.2
CC([NH])N(C)C: CC([NH-])N(C)C, 24.8
CC([NH])c1cccs1: CC([NH-])c1cccs1, 28.8
CC(N)[S]: CC(N)[S-], 50.1